## Tautomeric equilibria (calculated, gas phase, 298.15 K, machine-learned potential, ±2 kJ/mol)

| tautomer A | tautomer B | ΔH (A to B) (kJ/mol) | ΔG (A to B) (kJ/mol) | B at equilibrium (%) |
| --- | --- | --- | --- | --- |
| CC(C)(C)CN=C(O)OCC(F)(F)F | CC(C)(C)CNC(=O)OCC(F)(F)F | -82.7 | -81.6 | >99 |
| CC(C)(C)CNC(=O)OC=C(N)O | CC(C)(C)CNC(=O)OCC(N)=O | -102.6 | -101.4 | >99 |
| CC(C)(C)CN=C(O)OCC(N)=O | CC(C)(C)CNC(=O)OCC(N)=O | -81.5 | -80.8 | >99 |
| CC(C)(C)CNC(=O)OCC(=N)O | CC(C)(C)CNC(=O)OCC(N)=O | -48.5 | -49.6 | >99 |
| CC(C)(C)CN=C(O)OC=C(N)O | CC(C)(C)CNC(=O)OCC(N)=O | -192.7 | -191.2 | >99 |
| CC(C)(C)CN=C(O)OCC1CC1 | CC(C)(C)CNC(=O)OCC1CC1 | -80.4 | -80.2 | >99 |